# Proton affinities (calculated, isolated molecules, 298.15 K, ±0.02 eV)

## C1CC2CSOC2CN1

{"ion_formed": "C1CC2CSOC2C[NH2+]1", "atom": "N", "proton_affinity_ev": 9.811}
{"ion_formed": "C1CC2C[SH+]OC2CN1", "atom": "S", "proton_affinity_ev": 8.829}

## CSCC=NC[N+](=O)[O-]

{"ion_formed": "CSCC=[NH+]C[N+](=O)[O-]", "atom": "N", "proton_affinity_ev": 9.135}
{"ion_formed": "C[SH+]CC=NC[N+](=O)[O-]", "atom": "S", "proton_affinity_ev": 8.679}

## C=C(C)C=NCN

{"ion_formed": "C=C(C)C=[NH+]CN", "atom": "N", "proton_affinity_ev": 9.900}
{"ion_formed": "C=C(C)C=NC[NH3+]", "atom": "N", "proton_affinity_ev": 9.513}

## CC(Br)CCS(C)=O

{"ion_formed": "CC(Br)CCS(C)=[OH+]", "atom": "O", "proton_affinity_ev": 9.403}

## CC(=O)OCC=CCO

{"ion_formed": "CC(=[OH+])OCC=CCO", "atom": "O", "proton_affinity_ev": 9.193}
{"ion_formed": "CC(=O)[OH+]CC=CCO", "atom": "O", "proton_affinity_ev": 8.512}

## CCC=CC(=O)CCC

{"ion_formed": "CCC=CC(=[OH+])CCC", "atom": "O", "proton_affinity_ev": 9.066}